## Calculated heats of reaction (isolated molecules, 298.15 K, ±3 kJ/mol)

reaction	type	ΔH (kJ/mol)	Gibbs energy of reaction (kJ/mol)
CSc1cc(O)cnc1Cl + Cl = CSc1cncc(O)c1 + ClCl	reverse of the chlorination of the aromatic ring	118.7	117.0
CSc1cncc(O)c1[N+](=O)[O-] + O = CSc1cncc(O)c1 + O[N+](=O)[O-]	reverse of the nitration of the aromatic ring with nitric acid	104.5	96.5
CSc1cncc(O)c1Cl + Cl = CSc1cncc(O)c1 + ClCl	reverse of the chlorination of the aromatic ring	120.4	118.2
Oc1cncc(SCCl)c1 + Cl = CSc1cncc(O)c1 + ClCl	reverse of the chlorination of a saturated carbon	109.3	107.1
CSc1cnc([N+](=O)[O-])c(O)c1 + O = CSc1cncc(O)c1 + O[N+](=O)[O-]	reverse of the nitration of the aromatic ring with nitric acid	141.6	133.2
CS(=O)c1cncc(O)c1 + O = CSc1cncc(O)c1 + OO	reverse of the oxidation of the sulfur atom with hydrogen peroxide	209.4	203.4
CSc1cc(OC(C)=O)cnc1Cl + Cl = CSc1cncc(OC(C)=O)c1 + ClCl	reverse of the chlorination of the aromatic ring	122.2	120.2
CC(=O)Oc1cncc(SCCl)c1 + Cl = CSc1cncc(OC(C)=O)c1 + ClCl	reverse of the chlorination of a saturated carbon	112.0	109.3
CSc1cncc(OC(=O)CCl)c1 + Cl = CSc1cncc(OC(C)=O)c1 + ClCl	reverse of the chlorination of a saturated carbon	94.9	90.4
CSc1cnc(Cl)c(OC(C)=O)c1 + Cl = CSc1cncc(OC(C)=O)c1 + ClCl	reverse of the chlorination of the aromatic ring	126.3	123.3
CSc1cnc([N+](=O)[O-])c(OC(C)=O)c1 + O = CSc1cncc(OC(C)=O)c1 + O[N+](=O)[O-]	reverse of the nitration of the aromatic ring with nitric acid	111.2	102.9
CC + CSc1cncc(OC=O)c1 = CSc1cncc(OC(C)=O)c1 + C	reverse of the exchange of groups with methane	-43.8	-42.9
CC(=O)Oc1cncc(S(C)=O)c1 + O = CSc1cncc(OC(C)=O)c1 + OO	reverse of the oxidation of the sulfur atom with hydrogen peroxide	209.7	203.8
CC(=O)O + CSc1cncc(O)c1 = CSc1cncc(OC(C)=O)c1 + O	reverse of the hydrolysis of the C(=O)-O bond	12.1	17.4
CSc1cc(S(C)(=O)=O)cnc1Cl + Cl = CSc1cncc(S(C)(=O)=O)c1 + ClCl	reverse of the chlorination of the aromatic ring	117.8	115.9
CSc1cnc([N+](=O)[O-])c(S(C)(=O)=O)c1 + O = CSc1cncc(S(C)(=O)=O)c1 + O[N+](=O)[O-]	reverse of the nitration of the aromatic ring with nitric acid	98.2	91.3
CSc1cncc(S(=O)(=O)CCl)c1 + Cl = CSc1cncc(S(C)(=O)=O)c1 + ClCl	reverse of the chlorination of a saturated carbon	97.3	94.2
CS(=O)(=O)c1cncc(SCCl)c1 + Cl = CSc1cncc(S(C)(=O)=O)c1 + ClCl	reverse of the chlorination of a saturated carbon	107.3	104.1
CSc1cc(S(C)(=O)=O)cnc1[N+](=O)[O-] + O = CSc1cncc(S(C)(=O)=O)c1 + O[N+](=O)[O-]	reverse of the nitration of the aromatic ring with nitric acid	97.1	92.6
CS(=O)c1cncc(S(C)(=O)=O)c1 + O = CSc1cncc(S(C)(=O)=O)c1 + OO	reverse of the oxidation of the sulfur atom with hydrogen peroxide	203.1	197.2
CSc1cnc(Cl)c(S(C)(=O)=O)c1 + Cl = CSc1cncc(S(C)(=O)=O)c1 + ClCl	reverse of the chlorination of the aromatic ring	114.8	111.5
CSc1cncc([N+](=O)[O-])c1Cl + Cl = CSc1cncc([N+](=O)[O-])c1 + ClCl	reverse of the chlorination of the aromatic ring	87.1	85.6
O=[N+]([O-])c1cncc(SCCl)c1 + Cl = CSc1cncc([N+](=O)[O-])c1 + ClCl	reverse of the chlorination of a saturated carbon	105.1	102.3
CS(=O)c1cncc([N+](=O)[O-])c1 + O = CSc1cncc([N+](=O)[O-])c1 + OO	reverse of the oxidation of the sulfur atom with hydrogen peroxide	201.1	195.2
CSc1cc([N+](=O)[O-])cnc1[N+](=O)[O-] + O = CSc1cncc([N+](=O)[O-])c1 + O[N+](=O)[O-]	reverse of the nitration of the aromatic ring with nitric acid	93.4	89.2
CSc1cnc([N+](=O)[O-])c([N+](=O)[O-])c1 + O = CSc1cncc([N+](=O)[O-])c1 + O[N+](=O)[O-]	reverse of the nitration of the aromatic ring with nitric acid	80.9	74.7
CSc1cnc(Cl)c([N+](=O)[O-])c1 + Cl = CSc1cncc([N+](=O)[O-])c1 + ClCl	reverse of the chlorination of the aromatic ring	99.2	97.0
CSc1cncc(N)c1 + 2 O = CSc1cncc([N+](=O)[O-])c1 + 3 [H][H]	reverse of the reduction of the nitro group with hydrogen	465.3	451.7
ClCc1cncc(-c2ccccc2)c1 + Cl = Cc1cncc(-c2ccccc2)c1 + ClCl	reverse of the chlorination of a saturated carbon	112.1	107.3
Cc1cncc(-c2ccc([N+](=O)[O-])cc2)c1 + O = Cc1cncc(-c2ccccc2)c1 + O[N+](=O)[O-]	reverse of the nitration of the aromatic ring with nitric acid	127.3	121.1
Cc1cncc(-c2ccccc2)c1Cl + Cl = Cc1cncc(-c2ccccc2)c1 + ClCl	reverse of the chlorination of the aromatic ring	120.2	115.1
Cc1cncc(-c2ccccc2[N+](=O)[O-])c1 + O = Cc1cncc(-c2ccccc2)c1 + O[N+](=O)[O-]	reverse of the nitration of the aromatic ring with nitric acid	108.9	102.7
Cc1cc(-c2ccccc2)cnc1Cl + Cl = Cc1cncc(-c2ccccc2)c1 + ClCl	reverse of the chlorination of the aromatic ring	132.8	127.9
Cc1cc(Br)cnc1[N+](=O)[O-] + O = Cc1cncc(Br)c1 + O[N+](=O)[O-]	reverse of the nitration of the aromatic ring with nitric acid	111.9	104.1
Cc1cnc([N+](=O)[O-])c(Br)c1 + O = Cc1cncc(Br)c1 + O[N+](=O)[O-]	reverse of the nitration of the aromatic ring with nitric acid	99.0	94.5
Cc1cnc(Cl)c(Br)c1 + Cl = Cc1cncc(Br)c1 + ClCl	reverse of the chlorination of the aromatic ring	119.9	117.5
Cc1cncc(Cl)c1 + Br = Cc1cncc(Br)c1 + Cl	reverse of the exchange of bromine for chlorine	-4.9	-4.9
Cc1cc(Br)cnc1Cl + Cl = Cc1cncc(Br)c1 + ClCl	reverse of the chlorination of the aromatic ring	129.8	125.0
ClCc1cncc(Br)c1 + Cl = Cc1cncc(Br)c1 + ClCl	reverse of the chlorination of a saturated carbon	109.0	104.8
Cc1cnc(Cl)c(C(=O)O)c1 + Cl = Cc1cncc(C(=O)O)c1 + ClCl	reverse of the chlorination of the aromatic ring	105.3	102.9
Cc1cncc(C)c1 + O=CO = Cc1cncc(C(=O)O)c1 + C	reverse of the exchange of groups with methane	-38.6	-27.4
Cc1cnc([N+](=O)[O-])c(C(=O)O)c1 + O = Cc1cncc(C(=O)O)c1 + O[N+](=O)[O-]	reverse of the nitration of the aromatic ring with nitric acid	95.4	89.4
COC(=O)c1cncc(C)c1 + O = Cc1cncc(C(=O)O)c1 + CO	reverse of the esterification with methanol	21.4	16.2
CNC(=O)c1cncc(C)c1 + O = Cc1cncc(C(=O)O)c1 + CN	reverse of the condensation of the acid with methylamine	25.9	23.3
Cc1cccnc1 + O=C=O = Cc1cncc(C(=O)O)c1	reverse of the loss of carbon dioxide	19.1	63.4
Cc1cc(C(=O)O)cnc1Cl + Cl = Cc1cncc(C(=O)O)c1 + ClCl	reverse of the chlorination of the aromatic ring	131.8	126.9
Cc1cc(C(=O)O)cnc1[N+](=O)[O-] + O = Cc1cncc(C(=O)O)c1 + O[N+](=O)[O-]	reverse of the nitration of the aromatic ring with nitric acid	111.5	104.1
NCc1cncc(CCl)c1 + Cl = Cc1cncc(CN)c1 + ClCl	reverse of the chlorination of a saturated carbon	112.1	108.0
Cc1cncc(C(N)Cl)c1 + Cl = Cc1cncc(CN)c1 + ClCl	reverse of the chlorination of a saturated carbon	140.9	136.4
Cc1cnc(Cl)c(CN)c1 + Cl = Cc1cncc(CN)c1 + ClCl	reverse of the chlorination of the aromatic ring	132.2	128.3
Cc1cncc(CN)c1[N+](=O)[O-] + O = Cc1cncc(CN)c1 + O[N+](=O)[O-]	reverse of the nitration of the aromatic ring with nitric acid	113.2	103.2
CN + Cc1cncc(C)c1 = Cc1cncc(CN)c1 + C	reverse of the exchange of groups with methane	-17.2	-7.3
Cc1cc(CN)cnc1Cl + Cl = Cc1cncc(CN)c1 + ClCl	reverse of the chlorination of the aromatic ring	133.6	128.5
Cc1cc(CN)cnc1[N+](=O)[O-] + O = Cc1cncc(CN)c1 + O[N+](=O)[O-]	reverse of the nitration of the aromatic ring with nitric acid	119.1	110.9